## Bond lengths and angles, computed (isolated molecules, atoms numbered as in the SMILES, hydrogens last)

### C=C[C@@]1(P(C)C)CN(/C=N/O)S[C@@H]1C

| bond | length (Å) |
| --- | --- |
| C1=C2 | 1.333 |
| C2-C3 | 1.503 |
| C3-P4 | 1.888 |
| P4-C5 | 1.834 |
| P4-C6 | 1.838 |
| C3-C7 | 1.534 |
| C7-N8 | 1.473 |
| N8-C9 | 1.381 |
| C9=N10 | 1.279 |
| N10-O11 | 1.418 |
| N8-S12 | 1.722 |
| S12-C13 | 1.815 |
| C13-C14 | 1.521 |
| C13-C3 | 1.553 |

| angle | value (degrees) |
| --- | --- |
| C1-C2-C3 | 127.7 |
| C2-C3-P4 | 111.6 |
| C2-C3-C7 | 113.2 |
| C2-C3-C13 | 108.8 |
| P4-C3-C7 | 107.4 |
| P4-C3-C13 | 111.0 |
| C7-C3-C13 | 104.6 |
| C3-P4-C5 | 100.4 |
| C3-P4-C6 | 101.2 |
| C5-P4-C6 | 99.1 |
| C3-C7-N8 | 107.9 |
| C7-N8-C9 | 117.1 |
| C7-N8-S12 | 112.0 |
| C9-N8-S12 | 117.3 |

### C=C[C@@]1(P(C)C)CN(/C=N/O)S[C@H]1C

| bond | length (Å) |
| --- | --- |
| C1=C2 | 1.333 |
| C2-C3 | 1.510 |
| C3-P4 | 1.880 |
| P4-C5 | 1.837 |
| P4-C6 | 1.836 |
| C3-C7 | 1.552 |
| C7-N8 | 1.473 |
| N8-C9 | 1.388 |
| C9=N10 | 1.277 |
| N10-O11 | 1.417 |
| N8-S12 | 1.708 |
| S12-C13 | 1.814 |
| C13-C14 | 1.517 |
| C13-C3 | 1.558 |

| angle | value (degrees) |
| --- | --- |
| C1-C2-C3 | 127.6 |
| C2-C3-P4 | 105.2 |
| C2-C3-C7 | 113.0 |
| C2-C3-C13 | 109.7 |
| P4-C3-C7 | 114.7 |
| P4-C3-C13 | 107.6 |
| C7-C3-C13 | 106.5 |
| C3-P4-C5 | 100.0 |
| C3-P4-C6 | 103.1 |
| C5-P4-C6 | 99.4 |
| C3-C7-N8 | 109.7 |
| C7-N8-C9 | 117.9 |
| C7-N8-S12 | 109.2 |
| C9-N8-S12 | 115.7 |